## Calculated enthalpies of isomers (gas phase, 298.15 K)

### C11H16N3O3P (±0.012 eV)

isomer	enthalpy above the lowest of these (eV)
CP(C)OC/C=C/c1[nH]c(/C(N)=N\O)cc1C=O	0.242
CP(C)OC/C=C\c1[nH]c(/C(N)=N\O)cc1C=O	0.156
CP(C)OC/C=C/c1[nH]c(/C(N)=N/O)cc1C=O	0.076
CP(C)OC/C=C\c1[nH]c(/C(N)=N/O)cc1C=O	0.000

### C5H11F3N2O2S (±0.02 eV)

isomer	enthalpy above the lowest of these (eV)
CN(C)CS(=O)(=O)NCC(F)(F)F	0.019
CN(C)CNS(=O)(=O)CC(F)(F)F	0.000

### C10H13NO (±0.02 eV)

isomer	enthalpy above the lowest of these (eV)
C=CCc1cc(C2CCC2)on1	3.455
CC[N@]1C[C@H]1Oc1ccccc1	2.396
CCC/C(=N\O)c1ccccc1	2.152
C=CCNc1cccc(OC)c1	2.023
C=Cc1cccc(OC)c1CN	1.883
Nc1ccc(CC[C@H]2CO2)cc1	1.849
c1ccc(C[C@H]2CCCO2)nc1	1.145
NCC[C@H](C=O)c1ccccc1	1.107
NCCCc1cccc(C=O)c1	0.972
CC(=O)c1cccc(CCN)c1	0.719
CCNC(=O)Cc1ccccc1	0.240
C[C@H](Cc1ccccc1)C(N)=O	0.000

### C7H10O5 (±0.01 eV)

isomer	enthalpy above the lowest of these (eV)
COC(=O)/C=C(/O)COC(C)=O	0.231
COC(=O)/C=C(\O)COC(C)=O	0.000

### C11H16N5O2PS (±0.013 eV)

isomer	enthalpy above the lowest of these (eV)
CP(C)NC(=O)n1nnc2c1SCC[C@H]2/C=C\C=N/O	0.132
CP(C)NC(=O)n1nnc2c1SCC[C@H]2/C=C\C=N\O	0.094
CP(C)NC(=O)n1nnc2c1SCC[C@H]2/C=C/C=N\O	0.057
CP(C)NC(=O)n1nnc2c1SCC[C@H]2/C=C/C=N/O	0.000

### C18H34N2O3S (±0.015 eV)

isomer	enthalpy above the lowest of these (eV)
CC[C@H]1CS[C@@H]1O[C@H]1CCO[C@@H](C[C@@H]2CCNC2)O[C@@H](N(C)C)C1	0.115
CC[C@H]1CS[C@@H]1O[C@H]1CCO[C@H](C[C@H]2CCNC2)O[C@H](N(C)C)C1	0.036
CC[C@H]1CS[C@@H]1O[C@H]1CCO[C@@H](C[C@@H]2CCNC2)O[C@H](N(C)C)C1	0.005
CC[C@H]1CS[C@H]1O[C@H]1CCO[C@H](C[C@@H]2CCNC2)O[C@H](N(C)C)C1	0.000